Calculated electron affinities of radicals (gas phase, 298.15 K, machine-learned potential, ±1.9 kJ/mol):

radical: anion; electron affinity (kJ/mol)
[O]C(=O)CN=CCF: O=C([O-])CN=CCF; 369.8
O=C(O)[CH]N=CCF: O=C(O)[CH-]N=CCF; 235.1